## Geometry, computed (gas phase, Å, at the energy minimum)

55
C17H33O2PS2
H 2.6920 1.8775 0.7950
H -1.0708 0.9926 -3.6777
C -1.3076 -2.3517 -3.8321
H -2.0315 0.1077 -4.9108
O -2.8360 0.4161 -1.5133
H -1.6023 -3.5727 -1.3351
H -3.1328 -3.1922 -2.1388
H -2.2542 -2.5390 -4.3362
H -0.7359 -0.2140 2.1016
H -0.0240 3.1565 0.3467
H -0.7928 -3.3037 -3.7146
H 0.7707 -3.0910 -1.7784
H -0.0646 -0.2236 -2.2591
H -1.0019 1.2712 1.2384
H 0.3253 -0.8991 5.6638
C 0.5099 -0.6324 4.6236
C 1.2597 1.9421 5.3391
C 0.5613 -0.0063 0.4418
C 0.7673 2.8542 2.3374
C -0.2690 -1.1882 -1.7886
P -0.0366 1.1020 4.3415
H 2.2647 1.6534 5.0232
H 1.1289 1.6697 6.3862
H -0.1244 3.3697 2.7076
C 2.2084 -1.5427 -1.4225
H -2.6757 -2.3385 -0.6644
C -0.2126 0.6153 1.6158
H 3.0936 -1.9808 -1.8834
H 1.1213 -2.0808 -3.1775
H 1.1574 3.0229 5.2611
H 2.2359 -1.8160 -0.3704
H 0.4124 1.4060 -1.1574
S -2.7538 -0.3870 -2.7038
O -3.9559 -0.9619 -3.2411
H 1.5734 -0.7591 4.4104
C -0.4292 -0.9621 -0.2782
H 2.3946 2.7556 -0.6827
H -2.7457 1.4829 -4.0304
H -0.0626 -1.3182 4.0006
H -1.4230 -0.5525 -0.1134
C 0.9444 3.1724 0.8519
C 0.6520 1.3575 2.6404
C 0.9469 -2.0600 -2.1026
H -0.6893 -1.7126 -4.4608
C -2.2959 -2.7701 -1.5874
C -2.0573 0.6429 -3.9678
C -1.5630 -1.7412 -2.4509
C 1.8969 2.2188 0.1284
S 2.4763 0.2388 -1.5857
H 1.3729 -0.5820 0.8948
H 1.6152 3.2610 2.8918
H 1.3134 4.1948 0.7607
H 1.6552 0.9148 2.6356
H -0.3990 -1.9296 0.2321
C 1.1975 1.0122 -0.5042

Structure: CP(C)[C@@H]1CCC[C@H]2SCC[C@@H](C(C)(C)S(C)(=O)=O)C[C@@H]2C1